# Conformers (computed, gas phase, atoms numbered as in the SMILES, hydrogens last, ±0.4 kJ/mol)

## NC/C=C/C(=O)CCCl

conformer	shape	relative energy (kJ/mol)
1	H10-N1-C2-C3 -172°; N1-C2-C3-C4 -126°; C3-C4-C5-O6 -179°; C4-C5-C7-C8 -180°; C5-C7-C8-Cl9 180°	0.0
2	H10-N1-C2-C3 -64°; N1-C2-C3-C4 -117°; C3-C4-C5-O6 -179°; C4-C5-C7-C8 -180°; C5-C7-C8-Cl9 -180°	1.2
3	H10-N1-C2-C3 55°; N1-C2-C3-C4 -118°; C3-C4-C5-O6 -1°; C4-C5-C7-C8 -180°; C5-C7-C8-Cl9 -180°	2.2
4	H10-N1-C2-C3 59°; N1-C2-C3-C4 0°; C3-C4-C5-O6 -177°; C4-C5-C7-C8 162°; C5-C7-C8-Cl9 -73°	2.5
5	H10-N1-C2-C3 68°; N1-C2-C3-C4 -126°; C3-C4-C5-O6 4°; C4-C5-C7-C8 179°; C5-C7-C8-Cl9 -179°	3.4

## OCC/C=C(/O)CBr

conformer	shape	relative energy (kJ/mol)
1	H9-O1-C2-C3 -65°; O1-C2-C3-C4 65°; C2-C3-C4-C5 -93°; C4-C5-O6-H15 -152°; C4-C5-C7-Br8 123°	0.0
2	H9-O1-C2-C3 -60°; O1-C2-C3-C4 62°; C2-C3-C4-C5 -101°; C4-C5-O6-H15 6°; C4-C5-C7-Br8 -96°	3.3
3	H9-O1-C2-C3 -173°; O1-C2-C3-C4 69°; C2-C3-C4-C5 -88°; C4-C5-O6-H15 153°; C4-C5-C7-Br8 -127°	4.3
4	H9-O1-C2-C3 -179°; O1-C2-C3-C4 -176°; C2-C3-C4-C5 -109°; C4-C5-O6-H15 -152°; C4-C5-C7-Br8 125°	8.6
5	H9-O1-C2-C3 175°; O1-C2-C3-C4 176°; C2-C3-C4-C5 97°; C4-C5-O6-H15 4°; C4-C5-C7-Br8 -99°	9.0